Conformers (computed, isolated molecules, atoms numbered as in the SMILES, hydrogens last, from a machine-learned potential, ±0.4 kJ/mol):

C#C[C@]1(C)C[C@](S)(C=C)[C@@H](/N=C(\Cl)c2ccsc2)c2ccccc21:

conformer: shape, energy above the lowest (kJ/mol)
- 1: C5-C6-S7-H31 -81°; C5-C6-C8-C9 10°; C6-C10-N11-C12 -139°; N11-C12-C14-C15 -2°, 0.0
- 2: C5-C6-S7-H31 -170°; C5-C6-C8-C9 -131°; C6-C10-N11-C12 -132°; N11-C12-C14-C15 179°, 2.5
- 3: C5-C6-S7-H31 171°; C5-C6-C8-C9 118°; C6-C10-N11-C12 -113°; N11-C12-C14-C15 3°, 5.6
- 4: C5-C6-S7-H31 -163°; C5-C6-C8-C9 59°; C6-C10-N11-C12 -135°; N11-C12-C14-C15 0°, 8.8
- 5: C5-C6-S7-H31 -52°; C5-C6-C8-C9 3°; C6-C10-N11-C12 -121°; N11-C12-C14-C15 -2°, 9.6

C#C[C@@]1(C)CC[C@@H](C[C@H](O)C(=O)O)CC1:

- 1: C6-C7-C8-C9 -64°; C7-C8-C9-O10 -56°; C8-C9-O10-H28 -118°; C8-C9-C11-O12 116°; C9-C11-O13-H29 179°; C2 on C3 axial; C4 on C3 equatorial; C8 on C7 equatorial; hydrogen bond O10-H···O12 2.06 Å, 0.0
- 2: C6-C7-C8-C9 -178°; C7-C8-C9-O10 178°; C8-C9-O10-H28 153°; C8-C9-C11-O12 -81°; C9-C11-O13-H29 6°; C2 on C3 axial; C4 on C3 equatorial; C8 on C7 equatorial; hydrogen bond O13-H···O10 1.98 Å, 13.5
- 3: C6-C7-C8-C9 47°; C7-C8-C9-O10 -175°; C8-C9-O10-H28 -81°; C8-C9-C11-O12 78°; C9-C11-O13-H29 178°; C2 on C3 axial; C4 on C3 equatorial; C8 on C7 equatorial, 16.5
- 4: C6-C7-C8-C9 66°; C7-C8-C9-O10 -73°; C8-C9-O10-H28 -165°; C8-C9-C11-O12 -37°; C9-C11-O13-H29 177°; C2 on C3 axial; C4 on C3 equatorial; C8 on C7 equatorial, 19.2
- 5: C6-C7-C8-C9 -167°; C7-C8-C9-O10 56°; C8-C9-O10-H28 -133°; C8-C9-C11-O12 127°; C9-C11-O13-H29 5°; C2 on C3 axial; C4 on C3 equatorial; C8 on C7 equatorial; hydrogen bond O10-H···O12 2.03 Å, 21.3